## Bonds broken and formed, computed (isolated molecules, 298.15 K, bond dissociation enthalpies in kcal/mol, ±0.5 kcal/mol)

FC1CC1(S)SCBr + ClCl -> Cl + FC1(Cl)CC1(S)SCBr: ΔH -25.9 kcal/mol
  broken: H-C in FC1CC1(S)SCBr 108.2, Cl-Cl in ClCl 57.8
  formed: H-Cl in Cl 103.0, C-Cl in FC1(Cl)CC1(S)SCBr 88.9

FC1CC2CCCCC2C1 + CCl -> C + FC1CC2CCCCC2(Cl)C1: ΔH -9.1 kcal/mol
  broken: H-C in FC1CC2CCCCC2C1 97.2, C-Cl in CCl 83.6
  formed: H-C in C 104.7, C-Cl in FC1CC2CCCCC2(Cl)C1 85.2